# Dissociation curves (computed, isolated molecules, molecules kept rigid in the shapes that they have in contact, zero with the same shapes far apart, machine-learned potential, ±0.1 kcal/mol)

## C[C@@H](O)[S@@](C)=O and CN, H···N

| distance (Å) | interaction energy (kcal/mol) |
| --- | --- |
| 1.36 | -5.4 |
| 1.56 | -12.7 |
| 1.76 | -14.3 |
| 1.96 | -13.4 |
| 2.16 | -11.6 |
| 2.46 | -8.7 |
| 2.76 | -6.3 |
| 3.26 | -3.5 |
| 3.76 | -1.9 |
| 4.76 | -0.5 |
| 5.76 | -0.1 |
| 7.76 | 0.1 |

## [NH4+] and N#N, H···N

| distance (Å) | interaction energy (kcal/mol) |
| --- | --- |
| 1.62 | -1.8 |
| 1.82 | -5.1 |
| 2.02 | -5.9 |
| 2.22 | -5.5 |
| 2.42 | -4.8 |
| 2.72 | -3.7 |
| 3.02 | -2.8 |
| 3.52 | -1.8 |
| 4.02 | -1.2 |
| 5.02 | -0.6 |
| 6.02 | -0.4 |
| 8.02 | -0.2 |

## OC[C@@H]1C[C@@H]1S and CN, S···N

| distance (Å) | interaction energy (kcal/mol) |
| --- | --- |
| 3.09 | -3.7 |
| 3.29 | -5.8 |
| 3.49 | -6.3 |
| 3.69 | -6.0 |
| 3.89 | -5.4 |
| 4.19 | -4.3 |
| 4.49 | -3.3 |
| 4.99 | -2.1 |
| 5.49 | -1.4 |
| 6.49 | -0.6 |
| 7.49 | -0.3 |
| 9.49 | -0.1 |

## O=CC(=O)Cl and C#C, C···C

| distance (Å) | interaction energy (kcal/mol) |
| --- | --- |
| 2.77 | -1.7 |
| 2.97 | -3.1 |
| 3.17 | -3.4 |
| 3.37 | -3.3 |
| 3.57 | -2.9 |
| 3.87 | -2.2 |
| 4.17 | -1.6 |
| 4.67 | -1.0 |
| 5.17 | -0.6 |
| 6.17 | -0.3 |
| 7.17 | -0.1 |
| 9.17 | 0.0 |